Isomers (calculated, gas phase, 298.15 K):

C2H6OS2 (±0.2 kcal/mol)

isomer	ΔH relative to the lowest isomer listed (kcal/mol)
OCSCS	6.3
CSSCO	0.0

C14H19N3O (±0.8 kcal/mol)

isomer	ΔH relative to the lowest isomer listed (kcal/mol)
CC(=O)c1cccc(/N=C/[C@@H]2CCCNCN2)c1	39.4
O=C(N[C@@H]1CCCc2nccnc2C1)C1CCC1	26.0
CC(=O)[C@@H]1Cc2ncnc(C[C@@H]3CCNC3)c2C1	22.2
Cc1nc(C)c([C@@H](C)c2cc[nH]c2)c(CCO)n1	17.5
O=C(NC1CCCCC1)[C@@H]1CNc2ncccc21	0.0

C9H17ClN2O (±0.6 kcal/mol)

isomer	ΔH relative to the lowest isomer listed (kcal/mol)
CC(C)(CCl)N1CC[C@@H](C(N)=O)C1	10.5
CC(=O)N[C@@H]1CC[C@@H](CN)C[C@@H]1Cl	0.0

C7H10N2O2 (±0.2 kcal/mol)

isomer	ΔH relative to the lowest isomer listed (kcal/mol)
COCCC(=O)/N=C/CC#N	0.2
COCCC(=O)/N=C\CC#N	0.0

C12H16N4O2 (±0.8 kcal/mol)

isomer	ΔH relative to the lowest isomer listed (kcal/mol)
N#C[C@@]1(/N=C/c2ccno2)CNCC[C@H]1CCO	10.8
CO/N=C/c1nc(C=O)c2c(n1)CC[C@@H](CN)C2	0.0

C10H18N2 (±0.2 kcal/mol)

isomer	ΔH relative to the lowest isomer listed (kcal/mol)
C1C[C@@H]2NCC[C@H]3NCC[C@]23C1	27.4
C1C[C@@H]2NCC[C@@H]3NCC[C@@]23C1	2.9
C1C[C@@H]2NCC[C@@H]3NCC[C@]23C1	2.5
C1C[C@@H]2NCC[C@H]3NCC[C@@]23C1	0.0